Computed conformers (isolated molecules, atoms numbered as in the SMILES, hydrogens last, ±0.4 kJ/mol):

CCOc1c(NC(=O)c2nnc(N)o2)ccc2nncnc12:

| conformer | shape | energy above the lowest (kJ/mol) |
| --- | --- | --- |
| 1 | C1-C2-O3-C4 -175°; C2-O3-C4-C5 116°; C4-C5-N6-C7 -177°; C5-N6-C7-O8 -1°; N6-C7-C9-N10 -2° | 0.0 |
| 2 | C1-C2-O3-C4 172°; C2-O3-C4-C5 -115°; C4-C5-N6-C7 174°; C5-N6-C7-O8 2°; N6-C7-C9-N10 3° | 0.1 |
| 3 | C1-C2-O3-C4 -71°; C2-O3-C4-C5 -87°; C4-C5-N6-C7 170°; C5-N6-C7-O8 3°; N6-C7-C9-N10 5° | 9.8 |

CCOc1c(NN)ccc2nnnc(CCCc3ccccc3)c12:

| conformer | shape | energy above the lowest (kJ/mol) |
| --- | --- | --- |
| 1 | C1-C2-O3-C4 -177°; C2-O3-C4-C5 96°; C4-C5-N6-N7 158°; C5-N6-N7-H31 -95°; N13-C14-C15-C16 65° | 0.0 |
| 2 | C1-C2-O3-C4 80°; C2-O3-C4-C5 -103°; C4-C5-N6-N7 151°; C5-N6-N7-H31 -95°; N13-C14-C15-C16 -108° | 2.3 |
| 3 | C1-C2-O3-C4 71°; C2-O3-C4-C5 -111°; C4-C5-N6-N7 -154°; C5-N6-N7-H31 95°; N13-C14-C15-C16 -58° | 3.7 |
| 4 | C1-C2-O3-C4 -180°; C2-O3-C4-C5 88°; C4-C5-N6-N7 159°; C5-N6-N7-H31 147°; N13-C14-C15-C16 12° | 8.9 |
| 5 | C1-C2-O3-C4 176°; C2-O3-C4-C5 -91°; C4-C5-N6-N7 -159°; C5-N6-N7-H31 94°; N13-C14-C15-C16 -80° | 9.0 |

CCOc1c(NN)cnnc1NN:

| conformer | shape | energy above the lowest (kJ/mol) |
| --- | --- | --- |
| 1 | C1-C2-O3-C4 -178°; C2-O3-C4-C5 -95°; C4-C5-N6-N7 -159°; C5-N6-N7-H20 36°; N10-C11-N12-N13 -15° | 0.0 |
| 2 | C1-C2-O3-C4 -74°; C2-O3-C4-C5 107°; C4-C5-N6-N7 158°; C5-N6-N7-H20 83°; N10-C11-N12-N13 16° | 1.7 |
| 3 | C1-C2-O3-C4 -177°; C2-O3-C4-C5 -96°; C4-C5-N6-N7 -160°; C5-N6-N7-H20 -146°; N10-C11-N12-N13 -16° | 1.8 |
| 4 | C1-C2-O3-C4 -76°; C2-O3-C4-C5 109°; C4-C5-N6-N7 -156°; C5-N6-N7-H20 36°; N10-C11-N12-N13 15° | 4.1 |
| 5 | C1-C2-O3-C4 -178°; C2-O3-C4-C5 -83°; C4-C5-N6-N7 -44°; C5-N6-N7-H20 -32°; N10-C11-N12-N13 -15° | 8.8 |

CCOc1c(O)c(C(C)=O)c(OC(F)(F)F)c(SC=O)c1C(C)=O:

| conformer | shape | energy above the lowest (kJ/mol) |
| --- | --- | --- |
| 1 | C1-C2-O3-C4 179°; C2-O3-C4-C5 -77°; C4-C5-O6-H30 -177°; C5-C7-C8-C9 154°; C7-C11-O12-C13 -87°; hydrogen bond O6-H···O10 1.66 Å | 0.0 |
| 2 | C1-C2-O3-C4 180°; C2-O3-C4-C5 -79°; C4-C5-O6-H30 177°; C5-C7-C8-C9 -155°; C7-C11-O12-C13 87°; hydrogen bond O6-H···O10 1.66 Å | 1.4 |
| 3 | C1-C2-O3-C4 177°; C2-O3-C4-C5 -76°; C4-C5-O6-H30 -176°; C5-C7-C8-C9 156°; C7-C11-O12-C13 -87°; hydrogen bond O6-H···O10 1.66 Å | 3.7 |
| 4 | C1-C2-O3-C4 -71°; C2-O3-C4-C5 -70°; C4-C5-O6-H30 -176°; C5-C7-C8-C9 155°; C7-C11-O12-C13 -87°; hydrogen bond O6-H···O10 1.65 Å | 4.4 |
| 5 | C1-C2-O3-C4 177°; C2-O3-C4-C5 -80°; C4-C5-O6-H30 177°; C5-C7-C8-C9 -155°; C7-C11-O12-C13 87°; hydrogen bond O6-H···O10 1.66 Å | 6.4 |